Enthalpies of isomers, computed (isolated molecules, 298.15 K)

**C9H16N2O (±0.2 kcal/mol)**

{"isomer": "CN(/C=C/C(N)=O)CC1CCC1", "delta_h_relative_to_the_lowest_isomer_listed_kcal_per_mol": 0.0}
{"isomer": "CN(/C=C\\C(N)=O)CC1CCC1", "delta_h_relative_to_the_lowest_isomer_listed_kcal_per_mol": 5.0}

**C15H27NO (±0.3 kcal/mol)**

{"isomer": "O[C@H](C1CCCCC1)[C@H]1CN[C@@H]2CCC[C@H]2C1", "delta_h_relative_to_the_lowest_isomer_listed_kcal_per_mol": 0.0}
{"isomer": "O[C@H](C1CCCCC1)[C@H]1CN[C@H]2CCC[C@H]2C1", "delta_h_relative_to_the_lowest_isomer_listed_kcal_per_mol": 1.6}
{"isomer": "O[C@H](C1CCCCC1)[C@H]1CN[C@@H]2CCC[C@@H]2C1", "delta_h_relative_to_the_lowest_isomer_listed_kcal_per_mol": 2.2}
{"isomer": "O[C@H](C1CCCCC1)[C@H]1CN[C@H]2CCC[C@@H]2C1", "delta_h_relative_to_the_lowest_isomer_listed_kcal_per_mol": 6.2}

**C8H12ClN (±0.5 kcal/mol)**

{"isomer": "N#C[C@@H]1CC[C@@H](CCl)CC1", "delta_h_relative_to_the_lowest_isomer_listed_kcal_per_mol": 0.0}
{"isomer": "C=C(Cl)[C@]12C[C@H]1CCCN2", "delta_h_relative_to_the_lowest_isomer_listed_kcal_per_mol": 40.0}